Distorted molecules, calculated positions (Å) and forces (eV/Å, ±0.009). Atoms in the order of the SMILES, hydrogens last

## C=C[C@@H](Br)S/C=C/c1cccs1

Energy above the relaxed shape: 6.84 eV

C1: at (-1.70, -3.86, -1.34); force (3.32, 15.88, -3.57)
C2: at (-0.53, -2.66, -0.87); force (-6.68, -8.34, -2.60)
C3: at (0.34, -3.24, 0.03); force (3.36, 5.55, 0.71)
Br4: at (2.27, -3.19, -0.98); force (-0.76, -0.16, 0.55)
S5: at (0.46, -2.11, 1.52); force (0.54, 1.10, -1.25)
C6: at (0.74, -0.46, 0.68); force (0.18, -1.34, 0.98)
C7: at (0.03, 0.60, 1.09); force (-0.66, -1.36, -0.17)
C8: at (0.08, 1.95, 0.69); force (6.01, -4.20, -3.57)
C9: at (-0.55, 2.99, 0.96); force (6.51, 5.72, -5.49)
C10: at (0.07, 4.21, 0.44); force (-1.07, 0.07, -1.42)
C11: at (1.05, 4.11, -0.51); force (-3.57, -7.55, 5.45)
S12: at (1.44, 2.31, -0.40); force (0.38, 1.44, -1.04)
H13: at (-2.41, -3.39, -2.02); force (-0.18, -0.97, 0.23)
H14: at (-1.57, -4.65, -0.93); force (0.90, -9.96, 4.80)
H15: at (-0.62, -1.79, -1.40); force (0.43, 2.03, -0.47)
H16: at (0.35, -4.18, 0.41); force (-0.62, -3.24, 0.68)
H17: at (1.62, -0.41, 0.04); force (-0.12, -0.14, -0.05)
H18: at (-0.79, 0.40, 1.69); force (-1.17, -0.52, 1.20)
H19: at (-1.23, 3.08, 1.52); force (-9.57, 0.97, 7.83)
H20: at (-0.43, 5.13, 0.59); force (-0.32, 0.97, 0.38)
H21: at (1.49, 4.82, -0.98); force (3.09, 4.07, -3.16)

## NCC(=O)SCB(O)O

Energy above the relaxed shape: 1.67 eV

N1: at (1.41, -1.69, -2.25); force (-0.03, 0.01, 0.04)
C2: at (0.61, -0.52, -2.51); force (-0.05, -0.05, -0.02)
C3: at (0.18, 0.35, -1.34); force (-0.04, 0.06, -0.17)
O4: at (-0.51, 1.33, -1.47); force (0.08, -0.07, 0.09)
S5: at (0.80, -0.21, 0.24); force (0.50, -0.12, -0.53)
C6: at (0.09, 1.06, 1.31); force (1.67, 0.20, -2.17)
B7: at (-0.92, 0.34, 2.12); force (-1.16, 7.66, 7.51)
O8: at (-1.32, 1.29, 3.38); force (1.34, -1.62, -2.97)
O9: at (-1.61, -0.70, 2.18); force (-1.56, -4.44, -1.48)
H10: at (2.29, -1.45, -1.82); force (0.03, 0.00, -0.01)
H11: at (0.94, -2.34, -1.64); force (0.01, -0.01, -0.03)
H12: at (1.15, 0.14, -3.19); force (0.00, 0.02, -0.01)
H13: at (-0.31, -0.81, -3.03); force (0.03, 0.01, 0.01)
H14: at (-0.38, 1.78, 0.65); force (-0.10, -0.01, 0.02)
H15: at (0.90, 1.56, 1.83); force (-0.28, -0.15, 0.30)
H16: at (-2.01, 0.90, 3.92); force (0.01, -0.22, -0.22)
H17: at (-1.27, -1.18, 1.41); force (-0.44, -1.26, -0.37)

## CC(=O)/C=C/[C@@H](O)[C@H]1CO1

Energy above the relaxed shape: 0.36 eV

C1: at (0.71, -2.18, -2.96); force (0.77, -0.21, 1.72)
C2: at (1.01, -0.88, -2.20); force (1.78, 0.89, -0.94)
O3: at (2.03, -0.21, -2.47); force (-1.96, -1.29, 0.58)
C4: at (0.04, -0.46, -1.16); force (-1.03, -2.56, -0.93)
C5: at (0.25, 0.62, -0.44); force (0.23, 1.14, 0.61)
C6: at (-0.68, 1.11, 0.59); force (0.18, 0.28, 1.87)
O7: at (-1.79, 0.30, 0.81); force (-0.69, 0.23, -0.55)
C8: at (0.07, 1.29, 1.96); force (1.18, -0.41, -3.56)
C9: at (-0.58, 1.30, 3.18); force (-1.56, -0.61, 1.80)
O10: at (0.11, 0.10, 2.74); force (-0.16, 0.31, 0.01)
H11: at (0.69, -3.02, -2.20); force (0.14, 0.93, -1.06)
H12: at (-0.27, -2.14, -3.39); force (-0.32, 0.02, -0.36)
H13: at (1.51, -2.30, -3.69); force (-0.41, -0.22, 0.10)
H14: at (-0.85, -1.14, -1.00); force (1.08, 1.10, -0.10)
H15: at (1.12, 1.23, -0.61); force (0.14, -0.04, -0.16)
H16: at (-1.06, 2.08, 0.32); force (-0.13, 0.43, -0.24)
H17: at (-1.49, -0.43, 1.34); force (0.23, -0.61, 0.46)
H18: at (1.04, 1.76, 1.80); force (-0.07, 0.12, 0.35)
H19: at (-0.12, 1.75, 4.02); force (0.31, 0.39, 0.58)
H20: at (-1.67, 1.18, 3.25); force (0.29, 0.09, -0.19)

## CC[C@@H]1C[C@H]1/C=C\c1ccc(C)cc1

Energy above the relaxed shape: 0.27 eV

C1: at (-2.75, 2.14, -0.99); force (0.01, -0.03, -0.02)
C2: at (-3.10, 0.76, -1.53); force (0.01, 0.01, -0.03)
C3: at (-2.00, 0.16, -2.36); force (-0.07, 0.01, 0.05)
C4: at (-1.90, -1.32, -2.53); force (-0.10, -0.05, 0.03)
C5: at (-0.88, -0.60, -1.67); force (0.64, 0.07, -1.10)
C6: at (0.50, -0.48, -2.26); force (0.12, 0.15, 6.55)
C7: at (1.62, -0.40, -1.46); force (-1.06, -0.10, -1.73)
C8: at (1.74, -0.35, 0.01); force (-0.20, -0.03, -0.17)
C9: at (0.88, 0.42, 0.80); force (-0.03, 0.02, 0.04)
C10: at (1.02, 0.45, 2.19); force (0.00, 0.02, 0.01)
C11: at (2.02, -0.29, 2.83); force (0.00, -0.01, 0.00)
C12: at (2.14, -0.28, 4.32); force (-0.02, 0.01, 0.00)
C13: at (2.89, -1.03, 2.03); force (0.00, 0.01, 0.01)
C14: at (2.75, -1.06, 0.65); force (0.00, -0.01, -0.03)
H15: at (-2.54, 2.83, -1.81); force (0.00, 0.00, 0.01)
H16: at (-3.55, 2.56, -0.39); force (-0.01, 0.01, 0.01)
H17: at (-1.85, 2.09, -0.37); force (0.00, 0.00, 0.00)
H18: at (-3.33, 0.08, -0.70); force (0.00, -0.01, 0.00)
H19: at (-4.01, 0.82, -2.13); force (-0.01, 0.00, 0.01)
H20: at (-1.69, 0.76, -3.21); force (-0.01, 0.01, 0.00)
H21: at (-2.63, -1.93, -2.01); force (-0.02, 0.01, -0.02)
H22: at (-1.56, -1.71, -3.47); force (-0.02, 0.00, 0.03)
H23: at (-1.00, -0.72, -0.60); force (0.24, 0.01, -0.06)
H24: at (0.59, -0.51, -3.25); force (0.36, -0.09, -3.65)
H25: at (2.56, -0.41, -2.00); force (0.15, -0.01, 0.10)
H26: at (0.12, 1.03, 0.33); force (-0.01, 0.00, -0.01)
H27: at (0.35, 1.07, 2.78); force (0.01, -0.01, -0.01)
H28: at (1.39, -0.93, 4.78); force (0.01, 0.00, 0.00)
H29: at (3.12, -0.63, 4.64); force (0.02, -0.01, 0.01)
H30: at (1.99, 0.73, 4.72); force (0.00, -0.01, 0.00)
H31: at (3.68, -1.60, 2.50); force (0.00, 0.00, -0.01)
H32: at (3.44, -1.65, 0.06); force (0.00, 0.00, 0.00)

## C=C/C=C(/Cl)C(=O)OC(F)(F)F

Energy above the relaxed shape: 3.99 eV

C1: at (1.75, -3.11, 0.39); force (-4.49, 7.83, -1.02)
C2: at (0.92, -1.92, 0.11); force (2.69, -1.98, 1.20)
C3: at (1.36, -0.63, 0.95); force (-5.29, 0.77, -1.82)
C4: at (0.58, 0.60, 0.95); force (0.32, -4.91, -3.18)
Cl5: at (1.18, 1.87, 1.82); force (-0.24, 1.34, 0.61)
C6: at (-0.57, 0.71, -0.20); force (4.50, 6.71, 6.46)
O7: at (-0.88, 0.07, -1.06); force (-1.97, -4.13, -4.19)
O8: at (-1.03, 2.28, -0.18); force (3.48, -5.94, 2.21)
C9: at (-1.98, 2.36, -1.00); force (-1.33, 7.42, -2.99)
F10: at (-1.63, 2.50, -2.33); force (0.09, -1.26, 0.92)
F11: at (-2.33, 3.69, -0.70); force (-1.41, -0.35, -0.66)
F12: at (-3.04, 1.65, -0.94); force (-1.03, -1.72, 0.46)
H13: at (1.59, -3.92, -0.11); force (-0.91, -4.28, -2.80)
H14: at (2.28, -3.18, 1.24); force (2.31, 0.24, 2.74)
H15: at (0.07, -2.00, -0.73); force (2.38, 0.71, 2.15)
H16: at (1.97, -0.71, 1.82); force (0.90, -0.45, -0.07)

## C#CCBCCC=C

Energy above the relaxed shape: 1.27 eV

C1: at (3.41, 0.91, -1.38); force (-8.16, 2.58, -0.38)
C2: at (2.22, 1.27, -1.43); force (2.80, -1.02, -0.04)
C3: at (0.80, 1.64, -1.50); force (-0.02, -0.04, 4.14)
B4: at (-0.32, 0.58, -0.94); force (4.23, -0.80, 0.28)
C5: at (0.17, -0.85, -0.31); force (-1.42, 1.85, -3.53)
C6: at (-0.80, -1.48, 0.57); force (-3.02, -4.10, -2.06)
C7: at (-1.02, -0.79, 1.82); force (-0.73, 0.64, 1.51)
C8: at (-2.16, -0.25, 2.22); force (-0.44, 0.11, -0.43)
H9: at (4.32, 0.59, -1.32); force (4.74, -1.57, 0.28)
H10: at (0.64, 2.61, -0.87); force (0.22, -1.53, -0.56)
H11: at (0.51, 2.00, -2.40); force (-0.62, 0.76, -3.04)
H12: at (-1.37, 0.89, -1.13); force (-2.25, 0.38, -0.17)
H13: at (1.10, -0.79, 0.12); force (2.29, 0.43, 1.13)
H14: at (0.39, -1.44, -1.26); force (-0.47, 0.40, 0.83)
H15: at (-1.85, -1.64, 0.02); force (1.96, 0.75, 1.05)
H16: at (-0.52, -2.59, 0.65); force (-0.09, 1.37, 0.71)
H17: at (-0.23, -0.65, 2.52); force (1.08, -0.13, 0.22)
H18: at (-3.04, -0.32, 1.58); force (-0.06, 0.07, 0.18)
H19: at (-2.24, 0.31, 3.14); force (-0.02, -0.15, -0.11)

## FC(F)NC(=S)NCc1ccccc1

Energy above the relaxed shape: 4.94 eV

F1: at (3.40, -0.55, -0.55); force (-1.71, -0.67, 0.89)
C2: at (2.87, 0.70, -0.52); force (4.58, 4.00, -7.15)
F3: at (3.42, 1.33, 0.52); force (-0.94, -0.27, 1.26)
N4: at (1.53, 1.04, -0.76); force (-1.05, -2.47, 4.34)
C5: at (0.83, 1.18, -1.98); force (3.25, -0.37, 1.39)
S6: at (1.67, 1.36, -3.36); force (-0.25, 0.04, -1.03)
N7: at (-0.46, 1.23, -1.78); force (1.40, -1.05, 5.42)
C8: at (-1.10, 1.39, -0.48); force (-4.70, -1.78, 0.19)
C9: at (-1.27, -0.09, 0.40); force (1.67, 6.10, -5.89)
C10: at (-1.14, 0.16, 1.70); force (-0.73, 1.33, 1.84)
C11: at (-1.13, -0.90, 2.44); force (-1.21, -8.55, 7.40)
C12: at (-1.15, -2.30, 1.92); force (0.57, 2.70, -2.81)
C13: at (-1.06, -2.43, 0.52); force (-1.64, 3.11, 0.24)
C14: at (-1.20, -1.22, -0.31); force (0.99, -3.42, 2.75)
H15: at (3.47, 1.21, -1.53); force (-1.81, -1.35, 2.63)
H16: at (1.01, 0.71, 0.13); force (0.23, 0.85, -2.20)
H17: at (-0.99, 1.48, -2.46); force (-3.41, 1.65, -5.25)
H18: at (-0.76, 2.22, 0.17); force (0.28, -0.66, -0.48)
H19: at (-2.28, 1.65, -0.78); force (3.06, -0.47, 0.80)
H20: at (-1.25, 1.07, 2.25); force (0.14, 1.10, -0.52)
H21: at (-1.36, -1.02, 3.73); force (1.07, 1.27, -3.90)
H22: at (-1.24, -3.25, 2.38); force (0.04, -0.12, 1.51)
H23: at (-1.24, -3.32, 0.00); force (0.41, -1.48, -0.26)
H24: at (-1.05, -1.36, -1.34); force (-0.26, 0.51, -1.16)

## O=[N+]([O-])c1ccc([C@@H]2N[C@@H]2c2ccccc2)cc1

Energy above the relaxed shape: 3.89 eV

O1: at (4.41, 1.57, 1.92); force (-0.01, 0.00, 0.00)
N2: at (3.28, 1.54, 2.40); force (0.02, 0.00, 0.04)
O3: at (3.03, 1.49, 3.60); force (0.00, 0.00, -0.04)
C4: at (2.15, 1.54, 1.47); force (-0.03, 0.00, -0.01)
C5: at (0.86, 1.51, 1.98); force (0.03, 0.01, 0.02)
C6: at (-0.21, 1.52, 1.09); force (-0.04, -0.02, 0.01)
C7: at (0.01, 1.55, -0.28); force (-0.01, -0.07, 0.00)
C8: at (-1.11, 1.52, -1.25); force (-0.08, 0.53, -0.11)
N9: at (-2.45, 1.22, -0.73); force (0.29, -0.57, 0.64)
C10: at (-1.81, 0.24, -1.60); force (-1.58, 5.62, -4.38)
C11: at (-1.30, -0.96, -1.41); force (-3.31, -3.29, 13.94)
C12: at (-1.72, -1.41, 0.29); force (1.08, -0.25, -2.20)
C13: at (-1.29, -2.62, 0.82); force (-0.98, 2.15, -0.34)
C14: at (-0.54, -3.50, 0.04); force (0.90, -0.48, -1.73)
C15: at (-0.23, -3.16, -1.27); force (-0.13, -1.21, 1.98)
C16: at (-0.65, -1.95, -1.79); force (3.52, -2.57, -6.04)
C17: at (1.32, 1.59, -0.77); force (-0.02, -0.02, -0.02)
C18: at (2.40, 1.58, 0.11); force (0.01, 0.00, 0.00)
H19: at (0.71, 1.49, 3.05); force (0.00, 0.00, -0.01)
H20: at (-1.23, 1.49, 1.46); force (0.00, -0.01, 0.01)
H21: at (-1.04, 2.24, -2.06); force (0.00, 0.02, 0.03)
H22: at (-3.15, 1.75, -1.23); force (-0.01, -0.16, -0.14)
H23: at (-2.16, 0.19, -2.63); force (-0.45, 1.13, -0.52)
H24: at (-2.30, -0.72, 0.89); force (-0.02, 0.10, -0.15)
H25: at (-1.54, -2.88, 1.84); force (-0.06, 0.03, 0.08)
H26: at (-0.21, -4.44, 0.45); force (0.02, -0.03, -0.03)
H27: at (0.35, -3.84, -1.88); force (-0.06, 0.13, -0.02)
H28: at (-0.41, -1.68, -2.81); force (0.91, -1.06, -1.00)
H29: at (1.50, 1.61, -1.83); force (0.00, 0.00, 0.00)
H30: at (3.42, 1.61, -0.25); force (0.01, 0.00, 0.00)